Isomers (calculated, isolated molecules, 298.15 K)

C10H13F3O3 (±0.3 kcal/mol)

isomer	ΔH relative to the lowest isomer listed (kcal/mol)
C=C[C@@H](CC(C)=O)OC/C=C\OC(F)(F)F	0.0
C=C[C@@H](CC(C)=O)OC/C=C/OC(F)(F)F	0.2

C14H18 (±0.2 kcal/mol)

isomer	ΔH relative to the lowest isomer listed (kcal/mol)
C=C(/C=C/C(C)C)c1ccc(C)cc1	0.0
C=C(/C=C\C(C)C)c1ccc(C)cc1	2.4

C20H29NS (±0.9 kcal/mol)

isomer	ΔH relative to the lowest isomer listed (kcal/mol)
C[C@@H](c1ccccn1)[C@@H]1CCS[C@H]2CCCC[C@H]3CCC[C@]321	0.0
CS[C@@H]1CCCC[C@@H]2C[C@H](/N=C\c3ccccc3)CC[C@H]2C1	12.1

C7H15NO (±0.4 kcal/mol)

isomer	ΔH relative to the lowest isomer listed (kcal/mol)
NC[C@@H]1CCC[C@H](O)C1	0.0
N[C@@H]1CCC[C@H](CO)C1	0.6
N[C@H]1CC[C@H](CO)CC1	0.7
CO[C@H]1CC[C@H](N)CC1	8.8
CO[C@@H]1CCC[C@@H](N)C1	9.0
CO[C@@H]1CC[C@H](CN)C1	16.0
CN(C)[C@@H]1C[C@H]1CCO	37.2
COC[C@@H]1C[C@H]1N(C)C	46.9

C4H5N3O2S (±0.5 kcal/mol)

isomer	ΔH relative to the lowest isomer listed (kcal/mol)
NS(=O)(=O)c1ccncn1	0.0
CSc1cnnn1C(=O)O	3.0
CS(=O)(=O)c1ncncn1	10.0
NC(=O)c1csnc1NO	13.4
COC(=O)Cc1nnns1	14.7

C5H9NOS (±0.18 kcal/mol)

isomer	ΔH relative to the lowest isomer listed (kcal/mol)
C=CN1C[C@@H]1[S@](C)=O	0.0
C=CN1C[C@@H]1[S@@](C)=O	1.5

C5H8F3NO (±0.2 kcal/mol)

isomer	ΔH relative to the lowest isomer listed (kcal/mol)
NC[C@@H]1C[C@H]1OC(F)(F)F	0.0
NC[C@@H]1C[C@@H]1OC(F)(F)F	0.2

C18H28ClN3O2 (±0.3 kcal/mol)

isomer	ΔH relative to the lowest isomer listed (kcal/mol)
CNc1ncc(C(C)(C)C)c(OC[C@@H]2CC[C@]3(Cl)CCC[C@@H]3O2)n1	0.0
CNc1ncc(C(C)(C)C)c(OC[C@@H]2CC[C@@]3(Cl)CCC[C@H]3O2)n1	2.5
CNc1ncc(C(C)(C)C)c(OC[C@@H]2CC[C@@]3(Cl)CCC[C@@H]3O2)n1	3.0
CNc1ncc(C(C)(C)C)c(OC[C@@H]2CC[C@]3(Cl)CCC[C@H]3O2)n1	4.9